Relaxed molecules, computed positions (Å). Atoms in no particular order

19
C6H9NO3
N 0.285 2.597 -1.422
H -3.298 -1.451 0.909
C 0.481 -0.579 -0.122
H 3.277 1.437 0.038
H 0.242 1.107 1.728
C 1.265 0.711 0.151
H 2.875 0.253 -1.218
O -1.732 -1.309 -0.451
C 0.716 1.785 -0.721
H 3.130 -0.276 0.462
O -1.419 0.330 1.042
H 0.907 -1.365 0.504
H -3.597 -2.007 -0.763
H 0.580 -0.883 -1.162
O 1.184 1.087 1.502
C 2.737 0.518 -0.172
C -3.134 -1.247 -0.145
H -3.523 -0.262 -0.387
C -0.978 -0.448 0.228

SMILES: COC(=O)C[C@](C)(O)C#N


30
C11H14N2O3
H 0.748 -1.966 3.090
C 0.171 -0.309 -1.095
N 1.474 1.963 -4.421
H -2.148 -1.417 2.176
H -1.753 -0.883 4.562
H -1.793 -0.086 -1.925
C -0.522 -0.233 1.345
H 2.236 -0.340 -0.519
O 0.785 0.205 1.728
H -1.003 1.508 0.398
O 0.628 2.335 -5.222
H 0.678 0.938 2.339
C 1.961 0.742 -2.345
C -0.922 -0.762 3.885
C -0.327 0.891 -3.142
C 1.022 1.176 -3.270
C 1.524 -0.001 -1.258
C -0.298 -1.094 0.097
O 2.670 2.203 -4.512
H -1.238 -1.593 -0.134
C -0.743 0.145 -2.047
H -1.022 1.247 -3.886
C -1.155 -1.073 2.432
N -1.421 0.850 1.041
H 3.001 0.985 -2.487
H -0.241 0.037 4.139
H 0.437 -1.856 0.359
H -0.729 -2.953 3.529
H -1.703 1.335 1.883
C -0.316 -1.992 3.263

SMILES: N[C@](O)(Cc1ccc([N+](=O)[O-])cc1)C1CC1